Geometry (calculated, isolated molecules, Å, at the energy minimum):

26
C11H12N2O
H -0.997 -4.397 0.463
H 0.715 -1.868 -0.420
O -0.394 -4.535 -0.271
C 1.941 1.551 1.482
C -1.203 -2.409 -1.105
C 1.172 0.517 0.968
C 1.652 2.878 1.161
H -2.718 0.504 -0.790
C -2.345 -1.655 -1.249
N 2.458 3.918 1.630
H 2.766 1.329 2.147
H 0.346 4.160 0.038
C 0.099 0.768 0.109
H -1.848 -4.305 -1.753
C -0.719 -0.312 -0.435
H -3.290 -2.021 -1.613
N -0.229 -1.582 -0.609
C -0.179 2.100 -0.211
H -0.174 -3.950 -2.174
C -2.041 -0.332 -0.833
H 2.940 3.712 2.489
H 1.991 4.809 1.681
C -0.928 -3.839 -1.395
C 0.578 3.137 0.308
H 1.399 -0.498 1.268
H -0.993 2.322 -0.888
SMILES: Nc1ccc(-c2ccc(CO)[nH]2)cc1

19
C7H8N2O2
C 0.597 -0.147 -0.121
H -3.225 0.747 -2.259
C -1.530 0.262 -1.085
H 1.763 -1.141 -1.608
H -2.019 2.049 -2.113
N 2.417 -1.202 1.693
C -2.166 0.977 -2.234
C 2.529 -1.448 0.386
C 1.396 -0.448 2.086
C 0.441 0.124 1.237
N -0.546 0.983 1.722
O -2.102 -0.384 -0.248
H -1.470 0.725 1.407
H 1.316 -0.261 3.151
C 1.643 -0.942 -0.553
H -1.689 0.681 -3.165
H 3.358 -2.070 0.079
H -0.525 1.050 2.728
O -0.188 0.446 -1.103
SMILES: CC(=O)Oc1ccncc1N

35
C11H18N6
H -0.918 -1.127 3.283
C 1.253 0.043 -1.756
C -1.711 -0.290 1.361
H -1.866 -3.807 0.212
N -0.108 -2.952 -0.402
H 1.511 -1.766 -2.877
C 0.028 -2.141 -1.441
H -3.567 0.150 2.351
H 0.300 2.506 -1.831
C 2.050 2.456 1.010
N 1.665 1.999 -0.316
H 1.240 2.358 1.744
H 2.312 0.108 0.090
H 1.490 -0.581 2.169
N -1.401 -3.223 -0.460
H 2.340 3.503 0.952
C 1.301 -1.486 -1.845
N -2.046 -2.646 -1.453
C 0.500 -0.418 1.778
H -3.512 -1.439 1.604
H 0.919 3.850 -0.881
H -0.316 2.786 -0.188
C -0.734 -0.688 2.316
H 2.907 1.881 1.361
C -1.024 0.210 0.281
C 1.418 0.570 -0.335
H -3.690 -0.007 0.599
N 0.326 0.127 0.534
N -1.144 -1.951 -2.097
C -3.197 -0.401 1.486
H 2.105 -1.884 -1.226
H -1.398 0.587 -0.655
H 2.068 0.465 -2.342
C 0.576 2.818 -0.827
H 0.320 0.389 -2.200
SMILES: Cc1ccn([C@@H](CCc2nn[nH]n2)N(C)C)c1

22
C6H13NOS
H -1.173 -0.981 -1.856
C -0.426 -0.192 -1.963
H 1.079 2.258 1.436
H -0.034 0.310 2.012
C 0.210 0.459 0.957
C -1.062 0.898 0.225
H 1.522 1.682 -0.035
H -1.405 1.833 0.673
C -0.887 1.084 -1.278
O 1.973 -1.152 1.128
H -0.416 -2.067 1.807
H -0.271 -0.032 -3.030
S 1.168 -0.776 -1.331
H -1.078 -1.992 0.164
H -0.166 1.879 -1.481
H 2.386 -0.283 1.246
H 0.352 -2.975 0.494
C -0.161 -2.051 0.746
N 1.310 1.421 0.920
H -1.849 0.161 0.407
C 0.766 -0.888 0.469
H -1.838 1.402 -1.710
SMILES: C[C@@]1(O)SCCC[C@@H]1N

22
C6H13NOS
C -1.949 0.644 0.276
N 0.509 1.424 -1.329
H 1.464 1.488 -1.654
O 0.485 -1.908 0.244
H 0.485 -0.567 -1.880
H -1.635 -0.946 1.705
H -1.823 0.646 2.446
H 2.858 -0.941 0.937
H -1.614 -1.153 -0.846
C 0.157 0.042 -1.033
H -1.746 1.714 0.200
H -1.791 0.293 -1.842
C 2.388 -0.437 0.093
H 0.869 -2.292 1.038
S 0.387 0.331 1.723
C -1.360 -0.096 -0.920
C 0.877 -0.547 0.197
H 2.716 0.600 0.095
H -3.035 0.526 0.271
H 2.717 -0.920 -0.827
H 0.448 1.984 -0.486
C -1.406 0.113 1.592
SMILES: C[C@@]1(O)SCCC[C@H]1N